Enthalpies of isomers, calculated (isolated molecules, 298.15 K)

**C12H17NOSi (±0.2 kcal/mol)**

| isomer | relative enthalpy (kcal/mol) |
| --- | --- |
| C[Si](C)(C)/C=C/c1cccc(C(N)=O)c1 | 0.0 |
| C[Si](C)(C)/C=C\c1cccc(C(N)=O)c1 | 2.3 |

**C13H16N4O4S (±0.9 kcal/mol)**

| isomer | relative enthalpy (kcal/mol) |
| --- | --- |
| CC(C)(C)c1cnc(S(C)(=O)=O)c(OC(=O)c2nc[nH]n2)c1 | 0.0 |
| NS(=O)(=O)c1ncnc2c1O[C@@H](C(=O)N[C@]13CCC[C@H]1C3)C2 | 2.6 |

**C18H24OS (±0.3 kcal/mol)**

| isomer | relative enthalpy (kcal/mol) |
| --- | --- |
| O=C(C[C@@H]1CCCC[C@H]2CSCC[C@H]21)c1ccccc1 | 0.0 |
| O=C(C[C@@H]1CCCC[C@H]2CSCC[C@@H]21)c1ccccc1 | 2.9 |
| O=C(C[C@@H]1CCCC[C@@H]2CSCC[C@H]21)c1ccccc1 | 0.6 |
| O=C(C[C@@H]1CCCC[C@@H]2CSCC[C@@H]21)c1ccccc1 | 2.5 |

**C12H24N4O2 (±0.3 kcal/mol)**

| isomer | relative enthalpy (kcal/mol) |
| --- | --- |
| N[C@@H]1C[C@@H](/N=N/[C@]2(CO)CCCNC2)CCCO1 | 0.0 |
| N[C@@H]1C[C@@H](/N=N/[C@@]2(CO)CCCNC2)CCCO1 | 3.5 |